Conformers (computed, gas phase, atoms numbered as in the SMILES, hydrogens last, from a machine-learned potential, ±0.4 kJ/mol):

CS(=O)(=O)[C@@H]1CC(=O)N(S)C1:

| conformer | shape | ΔE (kJ/mol) |
| --- | --- | --- |
| 1 | C1-S2-C5-C6 -67°; C7-N9-S10-H18 -80° | 0.00 |
| 2 | C1-S2-C5-C6 -180°; C7-N9-S10-H18 -79° | 2.15 |
| 3 | C1-S2-C5-C6 58°; C7-N9-S10-H18 1° | 4.21 |
| 4 | C1-S2-C5-C6 56°; C7-N9-S10-H18 -8° | 13.30 |

CS(=O)(=O)[C@@H]1CC(=O)N(c2ccccc2)C1:

| conformer | shape | ΔE (kJ/mol) |
| --- | --- | --- |
| 1 | C1-S2-C5-C6 57°; C7-N9-C10-C11 -18° | 0.00 |
| 2 | C1-S2-C5-C6 -67°; C7-N9-C10-C11 -160° | 2.39 |
| 3 | C1-S2-C5-C6 179°; C7-N9-C10-C11 23° | 5.55 |
| 4 | C1-S2-C5-C6 -69°; C7-N9-C10-C11 -15° | 7.35 |
| 5 | C1-S2-C5-C6 53°; C7-N9-C10-C11 -163° | 9.72 |

CS(=O)(=O)[C@@H]1CNC(=O)C1:

| conformer | shape | ΔE (kJ/mol) |
| --- | --- | --- |
| 1 | C1-S2-C5-C6 62° | 0.00 |
| 2 | C1-S2-C5-C6 -177° | 0.24 |
| 3 | C1-S2-C5-C6 -62° | 3.87 |
| 4 | C1-S2-C5-C6 67° | 7.79 |
| 5 | C1-S2-C5-C6 -70° | 8.60 |

19
CS(=O)(=O)[C@@H]1CNC(=O)C1 conformer 1, 0.00 kJ/mol
C -1.5082 -0.3288 1.3024
S -1.3298 1.0862 0.2591
O -2.3961 1.0683 -0.7001
O -1.1307 2.2321 1.0970
C 0.1968 0.8297 -0.6412
C 0.1538 -0.4272 -1.5237
N 0.8359 -1.4079 -0.7036
C 1.6060 -0.8867 0.2960
O 2.3202 -1.5134 1.0450
C 1.3920 0.6196 0.2850
H -2.4242 -0.1499 1.8612
H -1.6010 -1.2229 0.6938
H -0.6627 -0.3978 1.9815
H 0.2555 1.7430 -1.2315
H 0.6792 -0.2440 -2.4629
H -0.8678 -0.7236 -1.7554
H 0.9415 -2.3721 -0.9658
H 1.2500 1.0128 1.2884
H 2.2895 1.0824 -0.1251

19
CS(=O)(=O)[C@@H]1CNC(=O)C1 conformer 2, 0.24 kJ/mol
C -0.7033 -2.2651 1.1777
S 0.1758 -1.6182 -0.2085
O -0.3048 -2.2660 -1.3940
O 1.5761 -1.6372 0.1018
C -0.3556 0.0778 -0.2837
C 0.2771 0.7518 -1.5166
N 0.3833 2.1267 -1.0737
C 0.3663 2.2979 0.2788
O 0.5508 3.3345 0.8731
C 0.0839 0.9354 0.8984
H -1.7710 -2.1793 0.9963
H -0.4154 -3.3117 1.2458
H -0.4020 -1.7325 2.0755
H -1.4398 0.0569 -0.3879
H 1.2538 0.3168 -1.7401
H -0.3593 0.6554 -2.3915
H 0.7216 2.8662 -1.6640
H -0.6568 1.0222 1.6878
H 1.0191 0.5684 1.3247

19
CS(=O)(=O)[C@@H]1CNC(=O)C1 conformer 3, 3.87 kJ/mol
C -0.7602 -2.4939 -0.3779
S -1.3795 -0.9021 0.0709
O -2.5236 -0.6198 -0.7433
O -1.4815 -0.8516 1.5007
C -0.0822 0.2089 -0.4285
C 1.2459 -0.0262 0.3106
N 1.7984 1.3110 0.3542
C 0.8758 2.3112 0.2229
O 1.0882 3.4940 0.3486
C -0.4581 1.6536 -0.0970
H -1.5370 -3.2019 -0.0985
H 0.1505 -2.6996 0.1781
H -0.5930 -2.5232 -1.4511
H 0.0406 0.0787 -1.5033
H 1.8987 -0.7058 -0.2343
H 1.0617 -0.4274 1.3102
H 2.7026 1.5174 0.7410
H -0.9694 2.1683 -0.9028
H -1.0781 1.7082 0.7995

19
CS(=O)(=O)[C@@H]1CNC(=O)C1 conformer 4, 7.79 kJ/mol
C 0.7227 1.4145 -1.6708
S 1.3775 -0.1468 -1.1599
O 2.7033 0.0797 -0.6673
O 1.1439 -1.0834 -2.2210
C 0.3857 -0.6777 0.2144
C -1.0645 -1.0181 -0.1631
N -1.7460 -0.8145 1.0978
C -1.0819 -0.0284 1.9942
O -1.5071 0.3559 3.0586
C 0.2820 0.2870 1.3918
H 0.8776 2.1588 -0.8964
H 1.3046 1.6717 -2.5534
H -0.3257 1.3176 -1.9370
H 0.9044 -1.5878 0.5209
H -1.4477 -0.3559 -0.9435
H -1.1521 -2.0413 -0.5168
H -2.7166 -1.0299 1.2432
H 0.2677 1.3329 1.0836
H 1.0723 0.1656 2.1248

CS(=O)(=O)N1C[C@@H](CN)CC1=O:

| conformer | shape | ΔE (kJ/mol) |
| --- | --- | --- |
| 1 | C1-S2-N5-C6 125°; C6-C7-C8-N9 178°; C7-C8-N9-H21 -168° | 0.00 |
| 2 | C1-S2-N5-C6 140°; C6-C7-C8-N9 -179°; C7-C8-N9-H21 70° | 1.13 |
| 3 | C1-S2-N5-C6 141°; C6-C7-C8-N9 62°; C7-C8-N9-H21 -83° | 1.49 |
| 4 | C1-S2-N5-C6 -140°; C6-C7-C8-N9 62°; C7-C8-N9-H21 -73° | 1.51 |
| 5 | C1-S2-N5-C6 140°; C6-C7-C8-N9 -179°; C7-C8-N9-H21 60° | 3.52 |